**Computed geometry and vibrations of C[Si](C)(C)CC(=S)OCOC(F)(F)F, C7H13F3O2SSi (isolated molecules, Å, at the energy minimum)**

27
C7H13F3O2SSi
H 2.5794 1.8008 1.7088
C 2.2314 0.0054 -1.8643
C -1.0731 1.0098 -0.8626
O -2.6123 -1.4932 -0.0478
F -2.0477 -1.5619 2.1109
C 2.9231 1.4999 0.7186
H 2.5691 0.8612 -2.4501
H 1.9030 -1.6118 0.9818
H 1.4500 -0.4990 -2.4323
H -0.0467 2.2205 0.5371
C -2.9674 -0.1224 0.0098
C 1.0595 -0.9444 0.7979
H 0.6407 -0.6539 1.7615
Si 1.6125 0.5327 -0.1909
S -1.4292 0.6272 -2.4077
H 3.1984 2.4011 0.1688
F -3.9743 -2.2859 1.5193
H 3.8258 0.9006 0.8457
H -3.4249 0.1104 -0.9448
O -1.8263 0.6700 0.2160
F -2.2027 -3.3661 0.9401
C -2.7053 -2.1608 1.1164
H 3.0724 -0.6820 -1.7580
C 0.1386 1.7255 -0.4171
H 0.4334 2.4568 -1.1677
H -3.6256 0.0713 0.8504
H 0.2984 -1.5118 0.2603

Harmonic vibrations (cm^-1): 19, 31, 48, 52, 66, 91, 131, 145, 161, 168, 177, 185, 188, 218, 222, 255, 336, 356, 397, 446, 494, 556, 594, 613, 639, 659, 678, 682, 688, 692, 711, 721, 757, 788, 820, 865, 870, 873, 877, 1028, 1064, 1110, 1138, 1163, 1203, 1220, 1264, 1291, 1293, 1298, 1312, 1325, 1363, 1453, 1454, 1458, 1460, 1460, 1468, 1471, 1476, 1513, 3028, 3030, 3030, 3058, 3110, 3111, 3112, 3114, 3115, 3121, 3122, 3131, 3188
Zero-point energy: 125.6 kcal/mol
Entropy at 298.15 K (vibrations below 60 cm^-1 counted as 60): 564.7 J/(mol K)
Rotational constants (GHz): 0.794, 0.321, 0.272